Bond lengths and angles of CO[C@@H]1CC[C@@H](c2ccc(C)cc2)CC1 (calculated, isolated molecules, atoms numbered as in the SMILES, hydrogens last)

bond,length (Å)
C1-O2,1.409
O2-C3,1.418
C3-C4,1.523
C4-C5,1.526
C5-C6,1.531
C6-C7,1.507
C7:C8,1.392
C8:C9,1.392
C9:C10,1.391
C10-C11,1.503
C10:C12,1.396
C12:C13,1.388
C6-C14,1.531
C14-C15,1.524
C15-C3,1.516
C13:C7,1.397

angle,value (degrees)
C1-O2-C3,113.5
O2-C3-C4,112.5
O2-C3-C15,107.0
C4-C3-C15,110.7
C3-C4-C5,111.0
C4-C5-C6,111.4
C5-C6-C7,112.2
C5-C6-C14,109.7
C7-C6-C14,112.2
C6-C7-C8,120.8
C6-C7-C13,121.4
C8-C7-C13,117.8
C7-C8-C9,121.2
C8-C9-C10,121.0